Tautomeric equilibria (calculated, isolated molecules, 298.15 K, ±0.018 eV)

tautomer A	tautomer B	ΔH (A to B) (eV)	ΔG (A to B) (eV)
C=COC(=O)CSC	C=COC(O)=CSC	0.882	0.876
C=COC(=O)C[N+](=O)[O-]	C=COC(=O)C=[N+]([O-])O	0.214	0.267
C=COC(=O)C[N+](=O)[O-]	C=COC(O)=C[N+](=O)[O-]	0.422	0.471
C=COC(=O)C[N+](=O)[O-]	C=COC(O)=C=[N+]([O-])O	2.554	2.534
C=COC(=O)Cc1ccc(C(F)(F)F)cc1	C=COC(O)=Cc1ccc(C(F)(F)F)cc1	0.945	0.952